**Conformers (calculated, isolated molecules, atoms numbered as in the SMILES, hydrogens last, from a machine-learned potential, ±0.4 kJ/mol)**

CNc1c(OC(F)(F)F)cc(C(N)=O)nc1OC(F)(F)F

| conformer | shape | ΔE (kJ/mol) |
| --- | --- | --- |
| 1 | C1-N2-C3-C4 27°; C3-C4-O5-C6 101°; C4-O5-C6-F7 66°; C10-C11-C12-N13 179°; C11-C12-N13-H27 180° | 0.00 |
| 2 | C1-N2-C3-C4 40°; C3-C4-O5-C6 -178°; C4-O5-C6-F7 60°; C10-C11-C12-N13 179°; C11-C12-N13-H27 -179° | 1.55 |
| 3 | C1-N2-C3-C4 36°; C3-C4-O5-C6 -149°; C4-O5-C6-F7 -76°; C10-C11-C12-N13 179°; C11-C12-N13-H27 180° | 1.88 |
| 4 | C1-N2-C3-C4 147°; C3-C4-O5-C6 112°; C4-O5-C6-F7 68°; C10-C11-C12-N13 180°; C11-C12-N13-H27 -1° | 3.20 |

CNc1c(OC[C@@]2(NN)CCSCC[C@H]2Cl)ncnc1C(C)(C)C

| conformer | shape | ΔE (kJ/mol) |
| --- | --- | --- |
| 1 | C1-N2-C3-C4 75°; C3-C4-O5-C6 176°; C4-O5-C6-C7 178°; O5-C6-C7-N8 170°; C6-C7-N8-N9 51° | 0.00 |
| 2 | C1-N2-C3-C4 -75°; C3-C4-O5-C6 179°; C4-O5-C6-C7 -179°; O5-C6-C7-N8 -48°; C6-C7-N8-N9 -50° | 5.02 |
| 3 | C1-N2-C3-C4 -75°; C3-C4-O5-C6 -176°; C4-O5-C6-C7 -178°; O5-C6-C7-N8 54°; C6-C7-N8-N9 54° | 7.53 |
| 4 | C1-N2-C3-C4 -66°; C3-C4-O5-C6 -171°; C4-O5-C6-C7 112°; O5-C6-C7-N8 172°; C6-C7-N8-N9 55° | 8.48 |
| 5 | C1-N2-C3-C4 76°; C3-C4-O5-C6 174°; C4-O5-C6-C7 99°; O5-C6-C7-N8 -61°; C6-C7-N8-N9 81° | 14.45 |

CNc1c(P(C)C)ccc2c1[C@@H](NO)[C@@H](C)C[C@@]2(C(C)=O)P(C)C

| conformer | shape | ΔE (kJ/mol) |
| --- | --- | --- |
| 1 | C1-N2-C3-C4 112°; C3-C4-P5-C6 173°; C11-C12-N13-O14 177°; C12-N13-O14-H39 128°; C17-C18-C19-C20 -55° | 0.00 |
| 2 | C1-N2-C3-C4 -92°; C3-C4-P5-C6 -52°; C11-C12-N13-O14 67°; C12-N13-O14-H39 -118°; C17-C18-C19-C20 -156° | 0.78 |
| 3 | C1-N2-C3-C4 81°; C3-C4-P5-C6 131°; C11-C12-N13-O14 45°; C12-N13-O14-H39 132°; C17-C18-C19-C20 50° | 5.35 |
| 4 | C1-N2-C3-C4 -90°; C3-C4-P5-C6 121°; C11-C12-N13-O14 -151°; C12-N13-O14-H39 -128°; C17-C18-C19-C20 16° | 5.98 |
| 5 | C1-N2-C3-C4 91°; C3-C4-P5-C6 131°; C11-C12-N13-O14 -158°; C12-N13-O14-H39 116°; C17-C18-C19-C20 80° | 12.25 |